Heats of reaction, calculated (gas phase, 298.15 K, from a machine-learned potential, ±3 kJ/mol)

reaction	type	reaction enthalpy (kJ/mol)
BrC1CCCCC1Cc1ccccc1 = C1=C(Cc2ccccc2)CCCC1 + hydrogen bromide (Br)	loss of hydrogen bromide	74
BrC1CCCCC1Cc1ccccc1 + chlorine (ClCl) = ClC1CCC(Br)C(Cc2ccccc2)C1 + hydrogen chloride (Cl)	chlorination of a saturated carbon	-130